Computed reaction enthalpies from bond strengths (gas phase, 298.15 K, bond dissociation enthalpies in kcal/mol, ±0.6 kcal/mol):

CS(=O)(=O)N1CCN(C(N)=O)CC1 + hydrogen fluoride (F) → CS(=O)(=O)N1CCN(F)CC1 + formamide (NC=O): ΔH 60.7 kcal/mol
  broken: N-C in CS(=O)(=O)N1CCN(C(N)=O)CC1 90.0, F-H in hydrogen fluoride (F) 136.3
  formed: N-F in CS(=O)(=O)N1CCN(F)CC1 71.8, C-H in formamide (NC=O) 93.8